Computed dissociation curves (isolated molecules, molecules kept rigid in the shapes that they have in contact, zero with the same shapes far apart, ±0.4 kJ/mol)

ClC(Cl)Cl (chloroform) and N#Cc1ccccc1 (benzonitrile), Cl···C

distance (Å): energy (kJ/mol)
3.32: -14
3.52: -22
3.72: -24
3.92: -23
4.12: -20
4.42: -16
4.72: -13
5.22: -8
5.72: -5
6.72: -3
7.72: -1
9.72: -1

NCC1CC1 and S (hydrogen sulfide), N···S

3.09: -10
3.29: -18
3.49: -20
3.69: -19
3.89: -16
4.19: -13
4.49: -9
4.99: -6
5.49: -4
6.49: -2
7.49: -1
9.49: 0

C=CC(=C)CF and CF (fluoromethane), C···C

3.25: -5
3.45: -11
3.65: -12
3.85: -11
4.05: -10
4.35: -8
4.65: -6
5.15: -3
5.65: -2
6.65: -1
7.65: 0
9.65: 0